Reaction enthalpies from bond strengths (computed, isolated molecules, 298.15 K, bond dissociation enthalpies in kcal/mol, machine-learned potential, ±0.5 kcal/mol)

C=Cc1cocc1C(F)(F)F + Cl → C=Cc1cocc1Cl + FC(F)F
Broken: C-C in C=Cc1cocc1C(F)(F)F 115.9, Cl-H in Cl 103.0
Formed: C-Cl in C=Cc1cocc1Cl 99.9, C-H in FC(F)F 106.6
ΔH = 218.9 - 206.5 = 12.4 kcal/mol

Fc1cscc1S + C → CF + Sc1ccsc1
Broken: F-C in Fc1cscc1S 126.0, C-H in C 104.7
Formed: F-C in CF 110.3, C-H in Sc1ccsc1 115.8
ΔH = 230.7 - 226.1 = 4.6 kcal/mol